Oxime formation with NO by substituent (calculated, gas phase, 298.15 K, from a machine-learned potential, ±2 kJ/mol)

substituent	molecule	product	reaction enthalpy (kJ/mol)
dihydroxyboryl	CC(=O)NCC(=O)B(O)O	CC(=O)NCC(=NO)B(O)O + O	-76
cyanomethyl	CC(=O)NCC(=O)CC#N	CC(=O)NCC(CC#N)=NO + O	-51
chloromethyl	CC(=O)NCC(=O)CCl	CC(=O)NCC(CCl)=NO + O	-51
H	CC(=O)NCC=O	CC(=O)NCC=NO + O	-50
hydroxymethyl	CC(=O)NCC(=O)CO	CC(=O)NCC(CO)=NO + O	-44
aminomethyl	CC(=O)NCC(=O)CN	CC(=O)NCC(CN)=NO + O	-43
methyl	CC(=O)CNC(C)=O	CC(=O)NCC(C)=NO + O	-41
4-chlorophenyl	CC(=O)NCC(=O)c1ccc(Cl)cc1	CC(=O)NCC(=NO)c1ccc(Cl)cc1 + O	-41
ethyl	CCC(=O)CNC(C)=O	CCC(CNC(C)=O)=NO + O	-38